# Bonds broken and formed, computed (isolated molecules, 298.15 K, bond dissociation enthalpies in kcal/mol, from a machine-learned potential, ±0.6 kcal/mol)

C=NCc1ccc(C#N)cc1 + ClCl -> Cl + C=NCc1ccc(C#N)cc1Cl: ΔH -29.1 kcal/mol
  broken: H-C in C=NCc1ccc(C#N)cc1 113.1, Cl-Cl in ClCl 57.8
  formed: H-Cl in Cl 103.0, C-Cl in C=NCc1ccc(C#N)cc1Cl 97.0

C=NCc1ccc(C(F)(F)F)cc1 + Br -> C=NBr + Cc1ccc(C(F)(F)F)cc1: ΔH 15.7 kcal/mol
  broken: N-C in C=NCc1ccc(C(F)(F)F)cc1 60.5, Br-H in Br 87.2
  formed: N-Br in C=NBr 42.2, C-H in Cc1ccc(C(F)(F)F)cc1 89.8

C=NCc1ccc(Cl)cc1 + S -> Sc1ccc(Cl)cc1 + C=NC: ΔH 5.1 kcal/mol
  broken: C-C in C=NCc1ccc(Cl)cc1 90.5, S-H in S 90.9
  formed: C-S in Sc1ccc(Cl)cc1 87.8, C-H in C=NC 88.5

C=NCc1ccc(F)cc1 + BrBr -> C=NCBr + Fc1ccc(Br)cc1: ΔH -2.3 kcal/mol
  broken: C-C in C=NCc1ccc(F)cc1 90.6, Br-Br in BrBr 46.0
  formed: C-Br in C=NCBr 56.7, C-Br in Fc1ccc(Br)cc1 82.2